Proton affinities, computed (isolated molecules, 298.15 K, machine-learned potential, ±2 kJ/mol):

CCc1cnc(C)nn1

ion formed,atom,proton affinity (kJ/mol)
CCc1cnc(C)[nH+]n1,N,919
CCc1cnc(C)n[nH+]1,N,908
CCc1c[nH+]c(C)nn1,N,871

CCc1cnn(CO)c1

ion formed,atom,proton affinity (kJ/mol)
CCc1c[nH+]n(CO)c1,N,921

CCc1cnncc1C

ion formed,atom,proton affinity (kJ/mol)
CCc1c[nH+]ncc1C,N,953
CCc1cn[nH+]cc1C,N,951

CCc1cnns1

ion formed,atom,proton affinity (kJ/mol)
CCc1c[nH+]ns1,N,887
CCc1cn[nH+]s1,N,867

CCc1cnon1

ion formed,atom,proton affinity (kJ/mol)
CCc1cno[nH+]1,N,810
CCc1c[nH+]on1,N,800

CCc1conn1

ion formed,atom,proton affinity (kJ/mol)
CCc1con[nH+]1,N,824
CCc1co[nH+]n1,N,794

CCc1nc(F)nn1C

ion formed,atom,proton affinity (kJ/mol)
CCc1[nH+]c(F)nn1C,N,904
CCc1nc(F)[nH+]n1C,N,865

CCc1nc[nH]n1

ion formed,atom,proton affinity (kJ/mol)
CCc1n[nH]c[nH+]1,N,914
CCc1nc[nH][nH+]1,N,874

CCc1nccnn1

ion formed,atom,proton affinity (kJ/mol)
CCc1nccn[nH+]1,N,902
CCc1ncc[nH+]n1,N,882
CCc1nncc[nH+]1,N,856

CCc1ncnc(N)n1

ion formed,atom,proton affinity (kJ/mol)
CCc1nc(N)nc[nH+]1,N,937
CCc1ncnc(N)[nH+]1,N,902
CCc1nc[nH+]c(N)n1,N,900
CCc1ncnc([NH3+])n1,N,821

CCc1ncnc(O)n1

ion formed,atom,proton affinity (kJ/mol)
CCc1nc(O)nc[nH+]1,N,892
CCc1ncnc(O)[nH+]1,N,884
CCc1nc[nH+]c(O)n1,N,882
CCc1ncnc([OH2+])n1,O,708

CCc1ncncn1

ion formed,atom,proton affinity (kJ/mol)
CCc1ncnc[nH+]1,N,876
CCc1nc[nH+]cn1,N,871